Geometry and vibrations of C1CC[C@@]23CC[C@@H]2OC[C@H]3C1, C10H16O, calculated (isolated molecules, Å, at the energy minimum)

Harmonic vibrations (cm^-1): 88, 141, 160, 273, 303, 343, 350, 409, 433, 445, 520, 577, 664, 727, 739, 803, 831, 836, 876, 894, 919, 952, 958, 967, 968, 992, 1024, 1030, 1065, 1090, 1106, 1119, 1152, 1163, 1184, 1198, 1218, 1234, 1248, 1257, 1270, 1280, 1296, 1309, 1330, 1344, 1355, 1373, 1382, 1386, 1393, 1399, 1470, 1486, 1491, 1493, 1497, 1507, 1527, 3006, 3008, 3015, 3022, 3026, 3044, 3050, 3056, 3069, 3073, 3077, 3081, 3091, 3103, 3107, 3131
Zero-point energy: 6.683 eV
Entropy at 298.15 K (vibrations below 60 cm^-1 counted as 60): 385.7 J/(mol K)
Rotational constants (GHz): 1.840, 1.109, 0.870

27
C1CC[C@@]23CC[C@@H]2OC[C@H]3C1 C10H16O
C 1.032 2.282 0.777
H 1.475 0.275 1.714
C -0.188 0.565 0.155
H -0.616 0.135 -1.930
C -1.155 -1.548 1.175
H -2.241 0.203 0.588
H -1.177 2.531 0.504
H -1.092 -3.285 -0.113
H -0.279 2.459 -1.018
H 0.980 -1.996 -0.463
H 1.818 2.832 0.264
C 0.069 -1.698 -0.990
C -0.302 2.108 0.013
C -1.132 -2.199 -0.202
C 1.510 0.293 -1.462
H -2.058 -1.955 -0.732
H -0.232 -1.802 1.706
H 0.909 2.690 1.778
C 1.236 0.753 0.766
C 0.089 -0.176 -1.155
H 0.108 -2.163 -1.977
H 2.058 -0.380 -2.118
H 1.518 1.297 -1.900
H -1.982 -1.930 1.774
H -1.250 0.451 2.012
O 2.170 0.296 -0.198
C -1.270 -0.037 1.033